## Effects of one substituent (calculated, isolated molecules, 298.15 K, from a machine-learned potential, ±2 kJ/mol)

### Bond dissociation enthalpy

substituent: molecule; product; bond dissociation enthalpy (kJ/mol)
- carboxy: O=C(O)CC(F)Br; [CH2]C(=O)O + F[CH]Br; 364.6
- methoxy: COCC(F)Br; [CH2]OC + F[CH]Br; 368.2
- nitro: O=[N+]([O-])CC(F)Br; [CH2][N+](=O)[O-] + F[CH]Br; 372.3
- hydroxy: OCC(F)Br; [CH2]O + F[CH]Br; 376.5
- cyclobutyl: FC(Br)CC1CCC1; F[CH]Br + [CH2]C1CCC1; 386.7
- H: CC(F)Br; [CH3] + F[CH]Br; 391.6
- propargyl: C#CCCC(F)Br; C#CC[CH2] + F[CH]Br; 392.9

### Hydrolysis of the C(=O)-O bond with O

substituent: molecule; product; reaction enthalpy (kJ/mol)
- hydroxymethyl: O=C(OCCO)c1cccc(CO)c1; O=C(O)c1cccc(CO)c1 + OCCO; 15.3
- mercapto: O=C(OCCO)c1cccc(S)c1; O=C(O)c1cccc(S)c1 + OCCO; 15.6
- hydroxy: O=C(OCCO)c1cccc(O)c1; O=C(O)c1cccc(O)c1 + OCCO; 16.3
- nitro: O=C(OCCO)c1cccc([N+](=O)[O-])c1; O=C(O)c1cccc([N+](=O)[O-])c1 + OCCO; 16.3
- bromo: O=C(OCCO)c1cccc(Br)c1; O=C(O)c1cccc(Br)c1 + OCCO; 16.4
- phenyl: O=C(OCCO)c1cccc(-c2ccccc2)c1; O=C(O)c1cccc(-c2ccccc2)c1 + OCCO; 16.6
- methyl: Cc1cccc(C(=O)OCCO)c1; Cc1cccc(C(=O)O)c1 + OCCO; 16.6
- amino: Nc1cccc(C(=O)OCCO)c1; Nc1cccc(C(=O)O)c1 + OCCO; 16.7

### Proton affinity

substituent: molecule; product; proton affinity (kJ/mol)
- chloro: C=Cc1cccc(C(=O)NCCl)c1; C=Cc1cccc(C(=[OH+])NCCl)c1; 883.3
- methylsulfonyl: C=Cc1cccc(C(=O)NCS(C)(=O)=O)c1; C=Cc1cccc(C(=[OH+])NCS(C)(=O)=O)c1; 897.6
- formyl: C=Cc1cccc(C(=O)NCC=O)c1; C=Cc1cccc(C(=[OH+])NCC=O)c1; 905.6
- acetamido: C=Cc1cccc(C(=O)NCNC(C)=O)c1; C=Cc1cccc(C(=[OH+])NCNC(C)=O)c1; 915.0
- isopropyl: C=Cc1cccc(C(=O)NCC(C)C)c1; C=Cc1cccc(C(=[OH+])NCC(C)C)c1; 923.4
- tert-butyl: C=Cc1cccc(C(=O)NCC(C)(C)C)c1; C=Cc1cccc(C(=[OH+])NCC(C)(C)C)c1; 925.8
- cyclopropyl: C=Cc1cccc(C(=O)NCC2CC2)c1; C=Cc1cccc(C(=[OH+])NCC2CC2)c1; 926.7
- aminomethyl: C=Cc1cccc(C(=O)NCCN)c1; C=Cc1cccc(C(=[OH+])NCCN)c1; 938.9